**Computed electron affinities of radicals (isolated molecules, 298.15 K, from a machine-learned potential, ±1.9 kJ/mol)**

radical	anion	electron affinity (kJ/mol)
COCOCCC[O]	COCOCCC[O-]	200.7